**Bond strengths (calculated, isolated molecules, 298.15 K, ±2 kJ/mol)**

CC#Cc1ccncc1:

bond	radicals formed	bond dissociation enthalpy (kJ/mol)
C-C	[CH3] + [C]#Cc1ccncc1	527.0
C-C	[C]#CC + [c]1ccncc1	580.0
C-H	[CH2]C#Cc1ccncc1 + [H]	371.9
C-H	CC#Cc1[c]cncc1 + [H]	478.1
C-H	CC#Cc1c[c]ncc1 + [H]	449.6

CC(=O)C#CCC(F)F:

bond	radicals formed	bond dissociation enthalpy (kJ/mol)
C-C	[CH3] + O=[C]C#CCC(F)F	351.5
C-C	C[C]=O + [C]#CCC(F)F	483.4
C-C	[C]#CC(C)=O + [CH2]C(F)F	523.1
C-C	[CH2]C#CC(C)=O + F[CH]F	341.5
C-F	CC(=O)C#CC[CH]F + [F]	506.5
C-H	[CH2]C(=O)C#CCC(F)F + [H]	401.7
C-H	CC(=O)C#C[CH]C(F)F + [H]	376.4
C-H	CC(=O)C#CC[C](F)F + [H]	427.9

CC(=O)C#CCN:

bond	radicals formed	bond dissociation enthalpy (kJ/mol)
C-C	[CH3] + NCC#C[C]=O	349.8
C-C	C[C]=O + [C]#CCN	482.1
C-C	[C]#CC(C)=O + [CH2]N	488.7
C-N	[CH2]C#CC(C)=O + [NH2]	304.6
C-H	[CH2]C(=O)C#CCN + [H]	402.1
C-H	CC(=O)C#C[CH]N + [H]	325.8
N-H	CC(=O)C#CC[NH] + [H]	425.8

CC(=O)CC#CCC=O:

bond	radicals formed	bond dissociation enthalpy (kJ/mol)
C-C	[CH3] + O=[C]CC#CCC=O	357.7
C-C	C[C]=O + [CH2]C#CCC=O	298.4
C-C	[CH2]C(C)=O + [C]#CCC=O	495.2
C-C	[C]#CCC(C)=O + [CH2]C=O	487.9
C-C	[CH2]C#CCC(C)=O + [CH]=O	295.8
C-H	[CH2]C(=O)CC#CCC=O + [H]	401.7
C-H	CC(=O)[CH]C#CCC=O + [H]	349.7
C-H	CC(=O)CC#C[CH]C=O + [H]	344.4
C-H	CC(=O)CC#CC[C]=O + [H]	373.2

CC(=O)CC#CCCN:

bond	radicals formed	bond dissociation enthalpy (kJ/mol)
C-C	[CH3] + NCCC#CC[C]=O	356.2
C-C	C[C]=O + [CH2]C#CCCN	299.3
C-C	[CH2]C(C)=O + [C]#CCCN	493.2
C-C	[C]#CCC(C)=O + [CH2]CN	529.2
C-C	[CH2]C#CCC(C)=O + [CH2]N	302.1
C-N	[CH2]CC#CCC(C)=O + [NH2]	366.2
C-H	[CH2]C(=O)CC#CCCN + [H]	403.2
C-H	CC(=O)[CH]C#CCCN + [H]	347.9
C-H	CC(=O)CC#C[CH]CN + [H]	375.4
C-H	CC(=O)CC#CC[CH]N + [H]	388.5
N-H	CC(=O)CC#CCC[NH] + [H]	421.1

CC(=O)CC#CCCl:

bond	radicals formed	bond dissociation enthalpy (kJ/mol)
C-C	[CH3] + O=[C]CC#CCCl	359.7
C-C	C[C]=O + [CH2]C#CCCl	298.4
C-C	[CH2]C(C)=O + [C]#CCCl	498.4
C-C	[C]#CCC(C)=O + [CH2]Cl	504.5
C-Cl	[CH2]C#CCC(C)=O + [Cl]	292.9
C-H	[CH2]C(=O)CC#CCCl + [H]	400.7
C-H	CC(=O)[CH]C#CCCl + [H]	350.3
C-H	CC(=O)CC#C[CH]Cl + [H]	364.2

CC(=O)CC#CCO:

bond	radicals formed	bond dissociation enthalpy (kJ/mol)
C-C	[CH3] + O=[C]CC#CCO	358.3
C-C	C[C]=O + [CH2]C#CCO	298.6
C-C	[CH2]C(C)=O + [C]#CCO	494.5
C-C	[C]#CCC(C)=O + [CH2]O	501.3
C-O	[CH2]C#CCC(C)=O + [OH]	337.2
C-H	[CH2]C(=O)CC#CCO + [H]	401.6
C-H	CC(=O)[CH]C#CCO + [H]	348.8
C-H	CC(=O)CC#C[CH]O + [H]	349.5
O-H	CC(=O)CC#CC[O] + [H]	444.1

CC(=O)CC#CF:

bond	radicals formed	bond dissociation enthalpy (kJ/mol)
C-C	[CH3] + O=[C]CC#CF	358.0
C-C	C[C]=O + [CH2]C#CF	302.7
C-C	[CH2]C(C)=O + [C]#CF	488.4
C-F	[C]#CCC(C)=O + [F]	539.0
C-H	[CH2]C(=O)CC#CF + [H]	401.7
C-H	CC(=O)[CH]C#CF + [H]	353.6